Tautomers (computed, gas phase, 298.15 K, from a machine-learned potential, ±0.6 kcal/mol):

| tautomer A | tautomer B | ΔH (A to B) (kcal/mol) | ΔG (A to B) (kcal/mol) |
| --- | --- | --- | --- |
| CCCNC(=O)c1cccc(C2CC2)c1 | CCCN=C(O)c1cccc(C2CC2)c1 | 13.8 | 13.7 |
| CCCNC(=O)c1cccc(CN)c1 | CCCN=C(O)c1cccc(CN)c1 | 13.8 | 14.0 |
| CCCNC(=O)c1cccc(CO)c1 | CCCN=C(O)c1cccc(CO)c1 | 13.5 | 13.6 |